Isomers of C11H14N4O3S (computed, isolated molecules, 298.15 K, machine-learned potential, ±1.2 kJ/mol)

isomer: relative enthalpy (kJ/mol)
CC(=O)N1C[C@@H](/C=C(/NO)c2cnsn2)[C@@H](C=O)C1: 9
CC(=O)N1C[C@@H](/C=C(\NO)c2cnsn2)[C@@H](C=O)C1: 7
CC(=O)N1C[C@@H](C=O)[C@H](/C=C(\NO)c2cnsn2)C1: 0
CC(=O)N1C[C@@H](C=O)[C@H](/C=C(/NO)c2cnsn2)C1: 7